Computed reaction energies (isolated molecules, 298.15 K, ±3 kJ/mol)

reaction	type	heat of reaction (kJ/mol)	ΔG (kJ/mol)	log10 K
C=Cc1ccc(C#N)nn1 + Cl = N#Cc1ccc(CCCl)nn1	addition of hydrogen chloride to the C=C bond	-57.2	-12.5	2.2
C=Cc1ccc(C#N)nn1 + Br = CC(Br)c1ccc(C#N)nn1	addition of hydrogen bromide to the C=C bond	-66.7	-21.6	3.8
C=Cc1ccc(C#N)nn1 + O[N+](=O)[O-] = C=Cc1cc([N+](=O)[O-])c(C#N)nn1 + O	nitration of the aromatic ring with nitric acid	-83.0	-77.4	13.6
C=Cc1ccc(C#N)nn1 + BrBr = N#Cc1ccc(C(Br)CBr)nn1	addition of bromine to the C=C bond	-105.4	-57.3	10.0
C=Cc1ccc(C(F)(F)F)nn1 + Br = FC(F)(F)c1ccc(CCBr)nn1	addition of hydrogen bromide to the C=C bond	-66.6	-20.2	3.5
C=Cc1ccc(C(F)(F)F)nn1 + C=CC=C = FC(F)(F)c1ccc(C2CC=CCC2)nn1	Diels-Alder reaction with 1,3-butadiene	-161.6	-99.3	17.4
C=Cc1ccc(C(F)(F)F)nn1 + Br = CC(Br)c1ccc(C(F)(F)F)nn1	addition of hydrogen bromide to the C=C bond	-67.2	-21.6	3.8
C=Cc1ccc(C(F)(F)F)nn1 + C = C=Cc1ccc(C)nn1 + FC(F)F	exchange of groups with methane	1.9	-8.5	1.5
C=Cc1ccc(C=C)nn1 + Br = C=Cc1ccc(C(C)Br)nn1	addition of hydrogen bromide to the C=C bond	-68.9	-24.8	4.4
C=Cc1ccc(C=C)nn1 + BrBr = C=Cc1ccc(C(Br)CBr)nn1	addition of bromine to the C=C bond	-109.1	-62.5	10.9
C=Cc1ccc(C=C)nn1 + [H][H] = C=Cc1ccc(CC)nn1	hydrogenation of the C=C bond	-120.3	-86.4	15.1
C=Cc1ccc(C=C)nn1 + C=CC=C = C=Cc1ccc(C2CC=CCC2)nn1	Diels-Alder reaction with 1,3-butadiene	-159.8	-99.4	17.4
C=Cc1ccc(F)nn1 + Br = Fc1ccc(CCBr)nn1	addition of hydrogen bromide to the C=C bond	-66.8	-21.4	3.7
C=Cc1ccc(F)nn1 + Cl = CC(Cl)c1ccc(F)nn1	addition of hydrogen chloride to the C=C bond	-60.6	-15.5	2.7
C=Cc1ccc(F)nn1 + Cl = Fc1ccc(CCCl)nn1	addition of hydrogen chloride to the C=C bond	-57.7	-13.0	2.3
C=Cc1ccc(F)nn1 + BrBr = Fc1ccc(C(Br)CBr)nn1	addition of bromine to the C=C bond	-107.8	-59.8	10.5
C=Cc1ccc(N(C)C)nn1 + Cl = CC(Cl)c1ccc(N(C)C)nn1	addition of hydrogen chloride to the C=C bond	-61.2	-16.2	2.8
C=Cc1ccc(N(C)C)nn1 + BrBr = CN(C)c1ccc(C(Br)CBr)nn1	addition of bromine to the C=C bond	-111.9	-63.3	11.1
C=Cc1ccc(N(C)C)nn1 + ClCl = C=Cc1ccc(N(C)CCl)nn1 + Cl	chlorination of a saturated carbon	-135.2	-131.6	23.1
C=Cc1ccc(N(C)C)nn1 + C = C=C + Cc1ccc(N(C)C)nn1	exchange of groups with methane	28.8	23.1	-4.0
CC(=O)Nc1ccc(Br)nn1 + O[N+](=O)[O-] = CC(=O)Nc1nnc(Br)cc1[N+](=O)[O-] + O	nitration of the aromatic ring with nitric acid	-79.2	-71.2	12.5
CC(=O)Nc1ccc(Br)nn1 + O = CC(=O)O + Nc1ccc(Br)nn1	hydrolysis of the C(=O)-N bond	6.5	0.8	-0.1
CC(=O)Nc1ccc(Br)nn1 + ClCl = CC(=O)Nc1nnc(Br)cc1Cl + Cl	chlorination of the aromatic ring	-97.8	-93.1	16.3
CC(=O)Nc1ccc(Br)nn1 + C = CC + O=CNc1ccc(Br)nn1	exchange of groups with methane	39.0	38.4	-6.7